A distorted molecule: calculated positions (Å) and forces (kcal/mol/Å, ±0.2); atoms in the order of the SMILES, hydrogens last

NC/C=C/C=C\C=C/[N+](=O)[O-]:

Energy above the relaxed shape: 13.3 kcal/mol

atom,x (Å),y (Å),z (Å),Fx (kcal/mol/Å),Fy (kcal/mol/Å),Fz (kcal/mol/Å)
N1,-1.109,2.945,1.384,-23.3,-8.4,22.0
C2,-2.423,2.319,1.014,121.4,46.8,-179.6
C3,-2.112,1.081,0.147,-18.6,5.6,22.9
C4,-0.931,0.454,0.050,0.9,3.9,1.5
C5,-0.776,-0.769,-0.708,0.1,1.7,-2.9
C6,0.346,-1.516,-0.843,-0.1,0.2,0.6
C7,1.593,-1.183,-0.196,-0.3,0.2,-0.4
C8,2.781,-1.807,-0.228,0.8,0.2,0.5
N9,3.086,-3.010,-0.970,0.8,-0.7,-0.3
O10,2.227,-3.533,-1.670,0.1,0.0,0.1
O11,4.230,-3.435,-0.841,-1.0,0.5,0.0
H12,-0.588,3.331,0.608,-10.4,-4.1,-4.6
H13,-1.309,3.711,2.012,4.4,2.1,1.2
H14,-2.969,2.117,1.779,-75.7,-28.0,113.2
H15,-2.949,3.017,0.280,0.8,-17.5,26.3
H16,-2.978,0.658,-0.354,0.9,-1.3,-1.7
H17,-0.083,0.881,0.569,-0.5,-0.9,1.2
H18,-1.665,-1.118,-1.221,0.1,0.0,0.0
H19,0.314,-2.405,-1.449,-0.1,-0.3,0.2
H20,1.596,-0.298,0.428,0.2,-0.1,0.1
H21,3.644,-1.464,0.316,-0.5,0.0,-0.4